# Reaction enthalpies from bond strengths, computed (isolated molecules, 298.15 K, bond dissociation enthalpies in kJ/mol, ±2 kJ/mol)

OCCOCCl + S -> OCS + COCCl: ΔH 27.8 kJ/mol
  broken: C-C in OCCOCCl 363.0, S-H in S 380.5
  formed: C-S in OCS 304.6, C-H in COCCl 411.1

CC(C)(C)C1CN(CO)CCO1 + Cl -> CC(C)(C)C1CN(CCl)CCO1 + O: ΔH -28.3 kJ/mol
  broken: C-O in CC(C)(C)C1CN(CO)CCO1 379.5, Cl-H in Cl 431.1
  formed: C-Cl in CC(C)(C)C1CN(CCl)CCO1 342.5, O-H in O 496.4

C#CCCCCCCN + O -> NCO + C#CCCCCC: ΔH 27.9 kJ/mol
  broken: C-C in C#CCCCCCCN 342.4, O-H in O 496.4
  formed: C-O in NCO 386.6, C-H in C#CCCCCC 424.3